Computed interaction energies of CC and FF, C···F (isolated molecules, molecules kept rigid in the shapes that they have in contact, zero with the same shapes far apart, machine-learned potential, ±0.4 kJ/mol)

distance (Å): interaction energy (kJ/mol)
2.69: 0
2.89: -3
3.09: -3
3.29: -3
3.49: -3
3.79: -2
4.09: -1
4.59: -1
5.09: 0
6.09: 0
7.09: 0
9.09: 0